Calculated geometry and vibrations (isolated molecules, Å, at the energy minimum):

C1CC[C@]2(OC[C@]34CCC[C@H]3O4)CSCC[C@@H]2C1, C15H24O2S:

42
C1CC[C@]2(OC[C@]34CCC[C@H]3O4)CSCC[C@@H]2C1 C15H24O2S
H 2.1053 2.2339 -1.7955
C -1.8743 1.0606 0.6325
H 0.1315 -1.5543 1.5996
C -0.3995 1.7351 2.5514
C -0.5153 -0.7015 1.8344
H 4.0148 0.5167 -1.6864
C 3.0984 -0.7031 -3.2551
H -2.4361 -1.0419 -1.0512
S -3.3778 -1.8799 0.9221
C -1.1221 -0.2607 0.4913
H -0.9741 -0.0296 -2.1733
C -0.9860 2.1583 1.2092
H 1.1048 -1.6320 -3.3302
H 1.2179 0.5660 1.7676
H -2.2110 -0.3577 3.1479
H -3.1152 -2.6483 3.1285
C -2.4012 -2.3367 2.3675
O 0.0340 -0.1112 -0.3520
C -1.9931 -1.3678 -0.1102
H -1.5613 3.0788 1.3163
C 1.1132 0.3200 -2.3839
C 3.4973 0.6502 -2.6389
H 1.8058 -1.5632 -1.7096
H -1.3574 -2.2321 -0.3146
H -1.7781 -3.1979 2.1160
H -1.0118 -1.4852 3.7562
H -2.7348 0.8947 1.2823
H -2.2815 1.3557 -0.3372
H 3.8334 -1.4800 -3.0569
H -0.4112 1.5322 -1.5562
H 4.1423 1.2341 -3.2941
C 0.3560 0.4155 2.4184
C -1.5514 -1.1762 2.8563
H -0.1679 2.3700 0.5161
C -0.1675 0.4687 -1.6251
C 2.1768 1.3211 -2.3725
O 1.2637 1.2330 -3.4833
H -1.2048 1.6384 3.2842
H 0.2730 2.5068 2.9287
H 3.0094 -0.5941 -4.3328
H 0.7358 0.0962 3.3915
C 1.7201 -1.0325 -2.6588

Vibrational wavenumbers, cm⁻¹: 12, 34, 62, 114, 128, 146, 156, 189, 223, 237, 263, 281, 291, 315, 334, 353, 373, 405, 423, 437, 462, 487, 532, 572, 614, 631, 661, 686, 717, 745, 802, 811, 821, 834, 840, 868, 880, 898, 902, 913, 924, 942, 957, 965, 987, 996, 1009, 1012, 1047, 1062, 1064, 1080, 1097, 1110, 1122, 1128, 1131, 1158, 1172, 1177, 1184, 1207, 1214, 1228, 1236, 1260, 1274, 1277, 1293, 1307, 1312, 1319, 1324, 1333, 1337, 1352, 1365, 1371, 1374, 1386, 1391, 1399, 1406, 1412, 1464, 1472, 1479, 1483, 1485, 1487, 1495, 1501, 1504, 1509, 1511, 1523, 3007, 3010, 3024, 3028, 3032, 3034, 3038, 3039, 3043, 3046, 3053, 3057, 3073, 3079, 3083, 3083, 3089, 3094, 3100, 3101, 3103, 3107, 3134, 3168
Zero-point energy: 10.148 eV
Entropy at 298.15 K (vibrations below 60 cm^-1 counted as 60): 534.7 J/(mol K)
Rotational constants (GHz): 0.687, 0.224, 0.201

C=C[C@H]1CCC[C@@](CCCc2cnncn2)(OC(F)(F)F)C1, C15H20F3N3O:

42
C=C[C@H]1CCC[C@@](CCCc2cnncn2)(OC(F)(F)F)C1 C15H20F3N3O
C 0.3604 0.2151 0.6087
H -2.9253 -0.5336 -0.1174
H -2.1634 -0.1854 1.4287
C 1.7606 -0.1047 0.0999
H -0.1642 2.0303 -1.4166
C -0.8508 1.8384 -3.3948
C -2.1322 0.0405 0.3627
F -0.9194 -3.9266 -0.2516
N 2.3919 -0.5043 4.7240
C 2.8383 0.3590 1.0837
N 3.0276 -1.7140 2.3255
H 0.2595 -0.3496 -2.0939
H 2.2658 1.2443 3.6717
F -2.2747 -2.5878 -1.2575
H 2.7278 1.4247 1.2929
H -0.5958 1.3963 -5.4316
O -0.5296 -1.8210 -0.0775
H 0.2372 1.2975 0.6619
H 0.2387 -0.1657 1.6260
H -3.3994 1.7660 0.4821
C -0.9360 1.4567 -1.9455
H -1.4727 -0.5960 -2.2272
H -1.7055 2.1400 0.6853
C 2.9362 -2.3457 3.4996
C 2.7847 -0.4104 2.3678
H -3.0773 1.3498 -1.9256
N 2.6319 -1.8147 4.6794
C 2.4674 0.1843 3.5939
H 1.9356 0.3881 -0.8574
C -0.6223 1.0186 -4.4200
H 1.8671 -1.1776 -0.0567
H -2.4515 2.9400 -1.5182
H -0.4572 -0.0412 -4.2869
H 3.8226 0.2065 0.6399
H 3.1275 -3.4094 3.5042
C -2.2940 1.8707 -1.3671
C -1.4925 -2.7332 -0.1758
C -0.7047 -0.0304 -1.6983
F -2.3155 -2.7525 0.8825
C -0.7823 -0.3797 -0.2147
H -1.0119 2.8924 -3.5995
C -2.4024 1.5246 0.1130

Vibrational wavenumbers, cm⁻¹: 11, 23, 28, 51, 54, 74, 82, 106, 132, 157, 162, 199, 202, 238, 260, 305, 307, 326, 334, 360, 363, 373, 407, 444, 465, 476, 508, 530, 535, 557, 612, 626, 639, 660, 680, 705, 764, 771, 806, 822, 847, 863, 888, 893, 906, 932, 938, 948, 958, 989, 997, 1003, 1012, 1020, 1026, 1041, 1049, 1061, 1084, 1094, 1103, 1124, 1138, 1159, 1174, 1185, 1195, 1211, 1234, 1247, 1257, 1275, 1295, 1297, 1304, 1310, 1323, 1327, 1338, 1339, 1357, 1369, 1378, 1387, 1389, 1394, 1413, 1420, 1459, 1477, 1485, 1488, 1491, 1494, 1505, 1507, 1518, 1567, 1601, 1691, 2990, 3024, 3037, 3043, 3046, 3054, 3056, 3062, 3078, 3085, 3093, 3098, 3109, 3111, 3118, 3136, 3157, 3187, 3207, 3242
Zero-point energy: 9.352 eV
Entropy at 298.15 K (vibrations below 60 cm^-1 counted as 60): 617.6 J/(mol K)
Rotational constants (GHz): 0.379, 0.174, 0.145

O=C(O)CCSC(=O)COC(F)(F)F, C6H7F3O4S:

21
O=C(O)CCSC(=O)COC(F)(F)F C6H7F3O4S
S -0.0617 1.4233 0.7621
H 1.8723 2.2724 -1.4543
H 2.4414 0.9759 -0.3968
C -1.8227 1.0168 0.7350
H -1.5193 -1.0827 0.3042
H -2.2748 1.6343 1.5069
O -1.7197 -2.1751 2.5700
O -1.5348 -0.0691 3.3116
F 1.9209 -1.4717 -1.4803
O 2.1940 0.5336 -2.4162
C -1.7409 -0.8394 2.4106
C 2.7136 -0.6883 -2.2162
C -2.0769 -0.4544 0.9962
C 0.3367 0.9093 -0.8834
C 1.7881 1.2098 -1.2377
F 3.8890 -0.6339 -1.5765
O -0.4436 0.4095 -1.6499
H -2.2051 1.3042 -0.2406
H -1.5271 -2.3370 3.5022
F 2.9048 -1.2532 -3.3893
H -3.1341 -0.6843 0.8422

Vibrational wavenumbers, cm⁻¹: 15, 30, 39, 54, 56, 81, 106, 147, 223, 256, 275, 306, 343, 446, 476, 488, 507, 512, 522, 610, 617, 629, 656, 672, 703, 795, 817, 865, 930, 962, 1000, 1033, 1068, 1140, 1160, 1196, 1203, 1236, 1250, 1318, 1324, 1332, 1336, 1405, 1432, 1445, 1467, 1489, 1764, 1816, 3053, 3073, 3092, 3119, 3135, 3157, 3770
Zero-point energy: 3.840 eV
Entropy at 298.15 K (vibrations below 60 cm^-1 counted as 60): 513.5 J/(mol K)
Rotational constants (GHz): 1.118, 0.278, 0.255